Effects of one substituent (computed, gas phase, 298.15 K, ±2 kJ/mol)

Addition of hydrogen cyanide to the carbonyl group with C#N:

substituent,molecule,product,reaction enthalpy (kJ/mol)
trifluoromethyl,O=CCC(O)C(F)(F)F,N#CC(O)CC(O)C(F)(F)F,-58
bromo,O=CCC(O)Br,N#CC(O)CC(O)Br,-58
amino,NC(O)CC=O,N#CC(O)CC(N)O,-59
4-chlorophenyl,O=CCC(O)c1ccc(Cl)cc1,N#CC(O)CC(O)c1ccc(Cl)cc1,-60
difluoromethyl,O=CCC(O)C(F)F,N#CC(O)CC(O)C(F)F,-54
dimethylphosphino,CP(C)C(O)CC=O,CP(C)C(O)CC(O)C#N,-54
mercapto,O=CCC(O)S,N#CC(O)CC(O)S,-65
silyl,O=CCC(O)[SiH3],N#CC(O)CC(O)[SiH3],-49
4-methylphenyl,Cc1ccc(C(O)CC=O)cc1,Cc1ccc(C(O)CC(O)C#N)cc1,-63
dihydroxyboryl,O=CCC(O)B(O)O,N#CC(O)CC(O)B(O)O,-49
methyl,CC(O)CC=O,CC(O)CC(O)C#N,-59
phenyl,O=CCC(O)c1ccccc1,N#CC(O)CC(O)c1ccccc1,-62

Deprotonation enthalpy:

substituent,molecule,product,deprotonation enthalpy (kJ/mol)
vinyl,C=CCC(=O)OCS,C=C[CH-]C(=O)OCS,1460
aminomethyl,NCCC(=O)OCS,NC[CH-]C(=O)OCS,1515
acetoxy,CC(=O)OCC(=O)OCS,CC(=O)O[CH-]C(=O)OCS,1502
methylsulfonyl,CS(=O)(=O)CC(=O)OCS,CS(=O)(=O)[CH-]C(=O)OCS,1405
chloro,O=C(CCl)OCS,O=C([CH-]Cl)OCS,1481
carboxy,O=C(O)CC(=O)OCS,O=C(O)[CH-]C(=O)OCS,1379
methyl,CCC(=O)OCS,C[CH-]C(=O)OCS,1528
formyl,O=CCC(=O)OCS,O=C[CH-]C(=O)OCS,1406
cyclopropyl,O=C(CC1CC1)OCS,O=C([CH-]C1CC1)OCS,1516
isopropyl,CC(C)CC(=O)OCS,CC(C)[CH-]C(=O)OCS,1519
mercapto,O=C(CS)OCS,O=C([CH-]S)OCS,1473
ethyl,CCCC(=O)OCS,CC[CH-]C(=O)OCS,1522

substituent,molecule,product,deprotonation enthalpy (kJ/mol)
formyl,CC(=O)OC(C=O)NC(=O)c1ccccc1,CC(=O)OC(C=O)[N-]C(=O)c1ccccc1,1416
carboxy,CC(=O)OC(NC(=O)c1ccccc1)C(=O)O,CC(=O)OC([N-]C(=O)c1ccccc1)C(=O)O,1372
hydroxymethyl,CC(=O)OC(CO)NC(=O)c1ccccc1,CC(=O)OC(CO)[N-]C(=O)c1ccccc1,1421
mercapto,CC(=O)OC(S)NC(=O)c1ccccc1,CC(=O)OC(S)[N-]C(=O)c1ccccc1,1417
amino,CC(=O)OC(N)NC(=O)c1ccccc1,CC(=O)OC(N)[N-]C(=O)c1ccccc1,1432
carbamoyl,CC(=O)OC(NC(=O)c1ccccc1)C(N)=O,CC(=O)OC([N-]C(=O)c1ccccc1)C(N)=O,1410
cyano,CC(=O)OC(C#N)NC(=O)c1ccccc1,CC(=O)OC(C#N)[N-]C(=O)c1ccccc1,1395
nitro,CC(=O)OC(NC(=O)c1ccccc1)[N+](=O)[O-],CC(=O)OC([N-]C(=O)c1ccccc1)[N+](=O)[O-],1385
fluoro,CC(=O)OC(F)NC(=O)c1ccccc1,CC(=O)OC(F)[N-]C(=O)c1ccccc1,1414
hydroxy,CC(=O)OC(O)NC(=O)c1ccccc1,CC(=O)OC(O)[N-]C(=O)c1ccccc1,1423
trifluoromethyl,CC(=O)OC(NC(=O)c1ccccc1)C(F)(F)F,CC(=O)OC([N-]C(=O)c1ccccc1)C(F)(F)F,1401
methyl,CC(=O)OC(C)NC(=O)c1ccccc1,CC(=O)OC(C)[N-]C(=O)c1ccccc1,1446